Bond strengths of CC(=O)OC1CCCC1, calculated (isolated molecules, 298.15 K, machine-learned potential, ±0.5 kcal/mol):

bond	radicals formed	bond dissociation enthalpy (kcal/mol)
C-O	C[C]=O + [O]C1CCCC1	99.4
C-H	[CH2]C(=O)OC1CCCC1 + [H]	98.3
C-H	CC(=O)OC1[CH]CCC1 + [H]	97.8
C-H	CC(=O)O[C]1CCCC1 + [H]	97.7
C-H	CC(=O)OC1C[CH]CC1 + [H]	96.6
C-C	[CH3] + O=[C]OC1CCCC1	93.5
C-O	CC([O])=O + [CH]1CCCC1	87.9